**Computed conformers of CC[C@@]1(C(=O)O)CCCN[C@@H]1/C=N\[C@H]1CCS1 (isolated molecules, atoms numbered as in the SMILES, hydrogens last, ±0.004 eV)**

conformer: shape | relative energy (eV)
- 1: C1-C2-C3-C4 177°; C2-C3-C4-O5 31°; C3-C4-O6-H23 -1°; N10-C11-C12-N13 102°; C12-N13-C14-C15 -142°; C2 on C3 equatorial; C4 on C3 axial; C12 on C11 equatorial; hydrogen bond O6-H···N10 1.73 Å | 0.000
- 2: C1-C2-C3-C4 -62°; C2-C3-C4-O5 -61°; C3-C4-O6-H23 -178°; N10-C11-C12-N13 121°; C12-N13-C14-C15 -155°; C2 on C3 equatorial; C4 on C3 axial; C12 on C11 equatorial | 0.144
- 3: C1-C2-C3-C4 45°; C2-C3-C4-O5 -99°; C3-C4-O6-H23 -176°; N10-C11-C12-N13 108°; C12-N13-C14-C15 -155°; C2 on C3 equatorial; C4 on C3 axial; C12 on C11 equatorial | 0.200
- 4: C1-C2-C3-C4 58°; C2-C3-C4-O5 28°; C3-C4-O6-H23 -2°; N10-C11-C12-N13 97°; C12-N13-C14-C15 94°; C2 on C3 equatorial; C4 on C3 axial; C12 on C11 equatorial; hydrogen bond O6-H···N10 1.77 Å | 0.227
- 5: C1-C2-C3-C4 -66°; C2-C3-C4-O5 9°; C3-C4-O6-H23 10°; N10-C11-C12-N13 106°; C12-N13-C14-C15 -162°; hydrogen bond O6-H···N10 1.82 Å | 0.329